## Calculated enthalpies of homolysis (gas phase, 298.15 K, machine-learned potential, ±1.9 kJ/mol)

### Fc1ccncc1Cl

bond: radicals formed | enthalpy of homolysis (kJ/mol)
- C-Cl: Fc1[c]cncc1 + chlorine atom, [Cl] | 403
- C-H: Fc1c[c]ncc1Cl + hydrogen atom, [H] | 454
- C-H: Fc1ccn[c]c1Cl + hydrogen atom, [H] | 455
- C-H: Fc1[c]cncc1Cl + hydrogen atom, [H] | 483
- C-F: fluorine atom, [F] + Clc1[c]ccnc1 | 525

### CSc1nnns1

- C-S: methyl radical, [CH3] + [S]c1nnns1 | 316
- C-S: C[S] + [c]1nnns1 | 385
- C-H: [CH2]Sc1nnns1 + hydrogen atom, [H] | 405

### C#Cc1nc(F)cs1

- C-H: C#Cc1nc(F)[c]s1 + hydrogen atom, [H] | 504
- C-F: C#Cc1n[c]cs1 + fluorine atom, [F] | 531
- C-H: [C]#Cc1nc(F)cs1 + hydrogen atom, [H] | 547
- C-C: [C]#C + Fc1cs[c]n1 | 576

### O=C(O)c1nc(O)ns1

- O-H: [O]c1nsc(C(=O)O)n1 + hydrogen atom, [H] | 397
- C-C: O=[C]O + Oc1n[c]sn1 | 433
- C-O: O=[C]c1nc(O)ns1 + hydroxyl radical, [OH] | 464
- O-H: [O]C(=O)c1nc(O)ns1 + hydrogen atom, [H] | 474
- C-O: O=C(O)c1n[c]ns1 + hydroxyl radical, [OH] | 497

### C=CC1NC1C=O

- C-H: C=CC1NC1[C]=O + hydrogen atom, [H] | 381
- C-C: C=CC1[CH]N1 + formyl radical, [CH]=O | 384
- C-H: C=C[C]1NC1C=O + hydrogen atom, [H] | 401
- N-H: C=CC1[N]C1C=O + hydrogen atom, [H] | 412
- C-H: C=CC1N[C]1C=O + hydrogen atom, [H] | 416
- C-C: vinyl radical, [CH]=C + O=CC1[CH]N1 | 452
- C-H: C=[C]C1NC1C=O + hydrogen atom, [H] | 459
- C-H: [CH]=CC1NC1C=O + hydrogen atom, [H] | 467

### Nc1ncns1

- N-H: [NH]c1ncns1 + hydrogen atom, [H] | 393
- C-N: amino radical, [NH2] + [c]1ncns1 | 455
- C-H: Nc1n[c]ns1 + hydrogen atom, [H] | 471

### C1CC2CNC2CN1

- C-H: [CH]1NCCC2CNC12 + hydrogen atom, [H] | 374
- C-H: [CH]1CC2CNC2CN1 + hydrogen atom, [H] | 380
- C-H: C1CC2CN[C]2CN1 + hydrogen atom, [H] | 388
- N-H: C1CC2C[N]C2CN1 + hydrogen atom, [H] | 391
- C-H: [CH]1NC2CNCCC12 + hydrogen atom, [H] | 393
- N-H: C1CC2CNC2C[N]1 + hydrogen atom, [H] | 395
- C-H: [CH]1CNCC2NCC12 + hydrogen atom, [H] | 400
- C-H: C1C[C]2CNC2CN1 + hydrogen atom, [H] | 414

### COC(C)(O)CC#N

- C-C: CO[C](C)O + [CH2]C#N | 340
- C-O: methyl radical, [CH3] + CC([O])(O)CC#N | 358
- C-C: CO[C](O)CC#N + methyl radical, [CH3] | 377
- C-O: methoxy radical, C[O] + C[C](O)CC#N | 377
- C-H: COC(C)(O)[CH]C#N + hydrogen atom, [H] | 399
- C-H: [CH2]OC(C)(O)CC#N + hydrogen atom, [H] | 408
- C-O: CO[C](C)CC#N + hydroxyl radical, [OH] | 420
- C-H: [CH2]C(O)(CC#N)OC + hydrogen atom, [H] | 433
- O-H: COC(C)([O])CC#N + hydrogen atom, [H] | 454
- C-C: [CH2]C(C)(O)OC + [C]#N | 512